Reaction enthalpies from bond strengths, calculated (isolated molecules, 298.15 K, bond dissociation enthalpies in kJ/mol, from a machine-learned potential, ±2 kJ/mol):

NCc1cc(C(F)(F)F)no1 + Br → FC(F)(F)c1cc(Br)on1 + CN: ΔH 62.9 kJ/mol
  broken: C-C in NCc1cc(C(F)(F)F)no1 442.1, Br-H in Br 364.7
  formed: C-Br in FC(F)(F)c1cc(Br)on1 356.1, C-H in CN 387.8

OCc1cccc(OCBr)c1 + O → OO + Cc1cccc(OCBr)c1: ΔH 252.7 kJ/mol
  broken: O-C in OCc1cccc(OCBr)c1 340.6, O-H in O 496.4
  formed: O-O in OO 209.5, C-H in Cc1cccc(OCBr)c1 374.8